Geometry of C=C[C@H](C[C@H](C=C)S(C)(=O)=O)[S@](C)=O, C9H16O3S2 (computed, isolated molecules, Å, at the energy minimum)

30
C=C[C@H](C[C@H](C=C)S(C)(=O)=O)[S@](C)=O
C 3.45 -1.42 -0.23
C 2.72 -0.37 -0.59
C 1.40 -0.03 0.02
C 0.31 0.06 -1.06
C -1.11 0.13 -0.51
C -1.49 -1.06 0.32
C -1.76 -0.98 1.62
S -2.20 0.28 -1.92
C -3.78 0.59 -1.20
O -1.81 1.44 -2.66
O -2.26 -1.00 -2.58
S 1.55 1.60 0.86
C 2.59 1.04 2.21
O 0.23 1.92 1.48
H 4.39 -1.65 -0.72
H 3.12 -2.09 0.56
H 3.06 0.28 -1.38
H 1.12 -0.75 0.79
H 0.40 -0.84 -1.68
H 0.50 0.92 -1.70
H -1.24 1.05 0.07
H -1.50 -2.02 -0.20
H -1.73 -0.03 2.14
H -2.02 -1.87 2.19
H -3.74 1.53 -0.65
H -4.47 0.67 -2.04
H -4.06 -0.24 -0.56
H 2.74 1.91 2.85
H 3.54 0.68 1.83
H 2.06 0.27 2.76

Rotational constants (GHz): 0.881, 0.330, 0.307